Calculated enthalpies of isomers (isolated molecules, 298.15 K, ±0.3 kcal/mol)

**C12H15F3OS2**

{"isomer": "C[C@@H]1O[C@@H](CSc2ccsc2)CC[C@@H]1C(F)(F)F", "delta_h_relative_to_the_lowest_isomer_listed_kcal_per_mol": 3.5}
{"isomer": "C[C@@H]1O[C@H](CSc2ccsc2)CC[C@@H]1C(F)(F)F", "delta_h_relative_to_the_lowest_isomer_listed_kcal_per_mol": 2.9}
{"isomer": "C[C@@H]1O[C@@H](CSc2ccsc2)CC[C@H]1C(F)(F)F", "delta_h_relative_to_the_lowest_isomer_listed_kcal_per_mol": 2.6}
{"isomer": "C[C@@H]1O[C@H](CSc2ccsc2)CC[C@H]1C(F)(F)F", "delta_h_relative_to_the_lowest_isomer_listed_kcal_per_mol": 0.0}

**C14H21N3OS**

{"isomer": "C#C[C@@H]1NC[C@@H]2SCC[C@@H](C(=O)NC3CCC3)[C@@H]2N1", "delta_h_relative_to_the_lowest_isomer_listed_kcal_per_mol": 2.7}
{"isomer": "C#C[C@@H]1NC[C@@H]2SCC[C@@H](C(=O)NC3CCC3)[C@H]2N1", "delta_h_relative_to_the_lowest_isomer_listed_kcal_per_mol": 1.8}
{"isomer": "C#C[C@@H]1NC[C@H]2SCC[C@@H](C(=O)NC3CCC3)[C@@H]2N1", "delta_h_relative_to_the_lowest_isomer_listed_kcal_per_mol": 0.5}
{"isomer": "C#C[C@@H]1NC[C@@H]2SCC[C@H](C(=O)NC3CCC3)[C@H]2N1", "delta_h_relative_to_the_lowest_isomer_listed_kcal_per_mol": 0.0}

**C13H19N5O3S2**

{"isomer": "C=CC[C@@H](C)[C@H](O/C=C/[C@@]1([N+](=O)[O-])CCNCS1)c1nnns1", "delta_h_relative_to_the_lowest_isomer_listed_kcal_per_mol": 2.5}
{"isomer": "C=CC[C@@H](C)[C@@H](O/C=C\\[C@]1([N+](=O)[O-])CCNCS1)c1nnns1", "delta_h_relative_to_the_lowest_isomer_listed_kcal_per_mol": 1.3}
{"isomer": "C=CC[C@@H](C)[C@@H](O/C=C\\[C@@]1([N+](=O)[O-])CCNCS1)c1nnns1", "delta_h_relative_to_the_lowest_isomer_listed_kcal_per_mol": 0.0}
{"isomer": "C=CC[C@@H](C)[C@@H](O/C=C/[C@]1([N+](=O)[O-])CCNCS1)c1nnns1", "delta_h_relative_to_the_lowest_isomer_listed_kcal_per_mol": 0.0}